# Computed conformers (gas phase, atoms numbered as in the SMILES, hydrogens last, ±0.4 kJ/mol)

## N#CCCN=O

| conformer | shape | ΔE (kJ/mol) |
| --- | --- | --- |
| 1 | C2-C3-C4-N5 180°; C3-C4-N5-O6 0° | 0.0 |
| 2 | C2-C3-C4-N5 173°; C3-C4-N5-O6 131° | 5.1 |
| 3 | C2-C3-C4-N5 69°; C3-C4-N5-O6 -134° | 6.2 |
| 4 | C2-C3-C4-N5 -67°; C3-C4-N5-O6 -142° | 8.5 |

## N#Cc1ccc([C@H](CN)N=O)cc1

| conformer | shape | ΔE (kJ/mol) |
| --- | --- | --- |
| 1 | C5-C6-C7-C8 -110°; C6-C7-C8-N9 175°; C7-C8-N9-H19 62°; C6-C7-N10-O11 -142° | 0.0 |
| 2 | C5-C6-C7-C8 -112°; C6-C7-C8-N9 59°; C7-C8-N9-H19 -60°; C6-C7-N10-O11 -141° | 2.2 |
| 3 | C5-C6-C7-C8 69°; C6-C7-C8-N9 62°; C7-C8-N9-H19 -71°; C6-C7-N10-O11 -133° | 2.5 |
| 4 | C5-C6-C7-C8 65°; C6-C7-C8-N9 175°; C7-C8-N9-H19 -57°; C6-C7-N10-O11 110° | 6.0 |
| 5 | C5-C6-C7-C8 -108°; C6-C7-C8-N9 -61°; C7-C8-N9-H19 167°; C6-C7-N10-O11 -125° | 6.9 |

## N#Cc1ccc(C[C@H](CCO)N=O)cc1

| conformer | shape | ΔE (kJ/mol) |
| --- | --- | --- |
| 1 | C5-C6-C7-C8 -98°; C6-C7-C8-C9 -176°; C7-C8-C9-C10 172°; C8-C9-C10-O11 -64°; C9-C10-O11-H25 170° | 0.0 |
| 2 | C5-C6-C7-C8 107°; C6-C7-C8-C9 -67°; C7-C8-C9-C10 168°; C8-C9-C10-O11 -60°; C9-C10-O11-H25 179° | 1.8 |
| 3 | C5-C6-C7-C8 85°; C6-C7-C8-C9 -179°; C7-C8-C9-C10 59°; C8-C9-C10-O11 51°; C9-C10-O11-H25 69° | 2.7 |
| 4 | C5-C6-C7-C8 -73°; C6-C7-C8-C9 -65°; C7-C8-C9-C10 173°; C8-C9-C10-O11 -61°; C9-C10-O11-H25 -69° | 3.0 |
| 5 | C5-C6-C7-C8 85°; C6-C7-C8-C9 -176°; C7-C8-C9-C10 177°; C8-C9-C10-O11 -176°; C9-C10-O11-H25 -175° | 3.5 |

## N#Cc1ccc(C[C@H](CN)N=O)cc1

| conformer | shape | ΔE (kJ/mol) |
| --- | --- | --- |
| 1 | C5-C6-C7-C8 -83°; C6-C7-C8-C9 -62°; C7-C8-C9-N10 -55°; C8-C9-N10-H22 -71°; C7-C8-N11-O12 1° | 0.0 |
| 2 | C5-C6-C7-C8 -90°; C6-C7-C8-C9 -177°; C7-C8-C9-N10 175°; C8-C9-N10-H22 -55°; C7-C8-N11-O12 -140° | 3.3 |
| 3 | C5-C6-C7-C8 -74°; C6-C7-C8-C9 -68°; C7-C8-C9-N10 176°; C8-C9-N10-H22 61°; C7-C8-N11-O12 -137° | 4.9 |
| 4 | C5-C6-C7-C8 -99°; C6-C7-C8-C9 53°; C7-C8-C9-N10 165°; C8-C9-N10-H22 76°; C7-C8-N11-O12 129° | 5.4 |
| 5 | C5-C6-C7-C8 82°; C6-C7-C8-C9 -174°; C7-C8-C9-N10 -53°; C8-C9-N10-H22 -68°; C7-C8-N11-O12 -111° | 6.0 |